**Geometry and vibrations, computed (gas phase, Å, at the energy minimum)**

CN(C)[C@H]1C[C@H](CN)CC[C@@H]1C1CC1, C12H24N2

Vibrational wavenumbers, cm⁻¹: 40, 59, 74, 99, 109, 154, 169, 220, 222, 232, 253, 268, 301, 317, 353, 368, 399, 413, 470, 492, 519, 570, 596, 713, 775, 798, 808, 835, 845, 849, 893, 897, 924, 948, 953, 970, 979, 1017, 1031, 1046, 1064, 1066, 1069, 1072, 1099, 1116, 1129, 1139, 1145, 1156, 1177, 1192, 1202, 1204, 1230, 1240, 1261, 1280, 1295, 1309, 1320, 1325, 1344, 1351, 1366, 1379, 1390, 1404, 1412, 1424, 1437, 1444, 1473, 1474, 1484, 1494, 1499, 1507, 1507, 1510, 1515, 1521, 1534, 1661, 2895, 2926, 2934, 2971, 3026, 3028, 3035, 3047, 3049, 3064, 3071, 3082, 3087, 3088, 3092, 3132, 3135, 3136, 3141, 3171, 3222, 3236, 3512, 3595
Zero-point energy: 926.3 kJ/mol
Entropy at 298.15 K (vibrations below 60 cm^-1 counted as 60): 507.3 J/(mol K)
Rotational constants (GHz): 0.730, 0.594, 0.406

38
CN(C)[C@H]1C[C@H](CN)CC[C@@H]1C1CC1 C12H24N2
H -0.6580 1.8281 3.1525
H -2.0985 2.5400 3.3413
C -1.9787 0.4039 0.1431
H -2.1753 -1.4594 -0.9345
C 1.6538 -0.2314 -2.6231
H 0.3025 0.3876 1.6710
C -0.4506 -3.4961 0.6013
H 1.1122 1.7440 0.9294
H -1.3998 -0.1652 -1.8459
H 1.8747 -0.4421 0.0184
C -0.0915 -1.1733 -0.4778
H -0.6048 -3.8593 -0.4050
H -0.8509 2.0688 -0.5839
C 2.0431 1.7921 -1.4646
C -0.9688 1.5290 0.3612
H 2.5517 -0.7710 -2.2798
C -1.4699 -0.6291 -0.8598
N 1.1292 0.6706 -1.6102
H 1.2783 -3.2477 1.9837
N -1.5704 1.9331 2.7301
H 0.2528 -1.8360 -1.2746
H -2.1885 -0.0665 1.1054
H -0.5410 -1.5772 1.6572
H -0.7813 3.4051 1.3859
H 2.2526 2.2087 -2.4478
C 0.9141 -0.0186 -0.3287
H 1.7062 -3.1248 0.2183
C -0.1420 -2.0353 0.7629
C 0.3924 0.9467 0.7376
H -1.0492 -3.9816 1.3567
H -2.4414 2.8898 1.1092
H 0.9078 -0.9617 -2.9246
C 0.9394 -3.0554 0.9771
H 3.0006 1.4979 -1.0044
H 1.6001 2.5797 -0.8610
C -1.4509 2.5356 1.3996
H 1.9227 0.3456 -3.5058
H -2.9227 0.8259 -0.2105

CN(C)[C@H]1C[C@@H](CN)CC[C@H]1C1CC1, C12H24N2

Vibrational wavenumbers, cm⁻¹: 53, 72, 92, 114, 143, 172, 190, 221, 242, 254, 282, 316, 320, 337, 341, 364, 392, 426, 448, 463, 473, 540, 642, 671, 767, 776, 798, 832, 840, 872, 885, 912, 925, 946, 954, 983, 986, 1027, 1030, 1047, 1059, 1070, 1073, 1101, 1104, 1116, 1126, 1133, 1142, 1172, 1184, 1199, 1202, 1210, 1232, 1242, 1257, 1285, 1298, 1314, 1318, 1340, 1355, 1364, 1366, 1379, 1390, 1400, 1415, 1435, 1440, 1442, 1474, 1475, 1489, 1492, 1499, 1500, 1502, 1510, 1513, 1517, 1527, 1654, 2914, 2942, 2960, 2974, 3012, 3020, 3023, 3033, 3036, 3058, 3066, 3072, 3078, 3080, 3098, 3127, 3137, 3137, 3142, 3190, 3222, 3236, 3505, 3588
Zero-point energy: 927.8 kJ/mol
Entropy at 298.15 K (vibrations below 60 cm^-1 counted as 60): 495.0 J/(mol K)
Rotational constants (GHz): 1.030, 0.529, 0.415

38
CN(C)[C@H]1C[C@@H](CN)CC[C@H]1C1CC1 C12H24N2
C -3.2694 1.4036 -1.1757
C -2.1635 1.5914 -2.1803
H -0.6918 0.5959 1.7825
H 2.6801 -0.5364 -1.4498
C 2.4140 0.5051 -1.2837
H 1.2526 -0.3500 2.1770
C -1.3543 -0.0881 1.2477
C 1.4290 -1.4148 2.0062
H 0.3408 2.1683 0.6926
C 1.0448 2.0272 -0.1221
N 1.3250 0.6168 -0.3236
H 0.6535 2.5249 -1.0209
H 1.3569 -1.9168 2.9735
H 2.9776 -0.9345 0.8007
H -3.8866 2.2569 -0.9397
H -1.9442 0.7619 -2.8373
C -1.0444 -1.5359 1.6213
H -1.8166 -2.1752 1.1834
H 2.1502 0.9465 -2.2575
H 0.3920 -3.0747 1.2062
C -1.2170 0.1183 -0.2592
H -1.1012 -1.6702 2.7044
H 0.1370 -0.1627 -1.8732
C 0.3259 -1.9870 1.1127
H -1.8284 -0.6647 -0.7290
H 1.9757 2.5208 0.1565
C -1.8340 1.4176 -0.7270
C 0.4797 -1.6793 -0.3828
H 1.4756 -1.9816 -0.7038
H 3.2919 1.0253 -0.9009
C 0.1954 -0.2223 -0.7730
H 3.4523 -1.6010 2.1975
H -3.7842 0.4533 -1.1703
H -1.5390 2.3145 -0.2037
H -0.2238 -2.3128 -0.9315
H -2.0401 2.5665 -2.6264
H -2.3740 0.1632 1.5476
N 2.7626 -1.6701 1.4616

CN(C)[C@H]1C[C@@H](CN)CC[C@@H]1C1CC1, C12H24N2

Vibrational wavenumbers, cm⁻¹: 56, 70, 85, 92, 134, 135, 149, 196, 244, 249, 258, 262, 274, 286, 309, 347, 400, 424, 437, 458, 490, 528, 542, 588, 768, 789, 813, 826, 852, 866, 877, 899, 926, 936, 958, 996, 1018, 1040, 1051, 1066, 1070, 1072, 1079, 1084, 1113, 1117, 1125, 1131, 1148, 1152, 1180, 1192, 1198, 1202, 1227, 1237, 1269, 1275, 1292, 1314, 1315, 1323, 1341, 1363, 1372, 1384, 1393, 1399, 1406, 1414, 1434, 1443, 1471, 1473, 1484, 1489, 1491, 1494, 1501, 1504, 1512, 1519, 1525, 1664, 2942, 2952, 2977, 2986, 2997, 3001, 3011, 3015, 3026, 3061, 3064, 3065, 3071, 3072, 3073, 3113, 3124, 3135, 3138, 3147, 3222, 3237, 3502, 3589
Zero-point energy: 923.5 kJ/mol
Entropy at 298.15 K (vibrations below 60 cm^-1 counted as 60): 511.4 J/(mol K)
Rotational constants (GHz): 0.955, 0.445, 0.333

38
CN(C)[C@H]1C[C@@H](CN)CC[C@@H]1C1CC1 C12H24N2
H -0.2274 -1.8913 2.6672
H 1.5153 -1.7987 4.0997
H 2.3070 0.4584 0.1284
H 1.9222 0.3449 3.1502
H -3.8444 0.0195 -0.1586
H -1.4295 0.7630 0.2799
H -2.6670 1.6569 -1.6473
H -2.9761 0.5898 -3.0854
H 1.7539 -0.0821 -2.9278
N 2.3922 -1.6157 3.6314
H 0.1425 3.0667 -2.1938
H -4.1714 -1.0567 -1.5888
C 1.6573 0.9338 -2.5470
C -2.8100 0.6540 -2.0212
C 1.2552 -0.8412 1.4895
C -0.1741 -1.0500 1.9729
C 0.2644 2.4216 -1.3239
H 0.9808 1.2228 0.9929
C -2.0372 -0.4429 -1.3598
N 0.4377 1.0536 -1.7736
H -1.7190 -1.2518 -2.0077
H -0.8536 -2.2204 0.3024
H -2.1470 -1.4101 1.1649
H 3.2174 -0.3602 2.2076
C -1.1242 -1.2854 0.8054
C -3.5197 -0.3296 -1.1291
H 0.6544 -0.8920 -1.1750
H 2.6707 -2.4820 3.1888
H 1.1177 2.7996 -0.7419
H 1.5817 -1.7584 0.9805
C 1.2842 0.3030 0.4811
C -1.0912 -0.1523 -0.2232
C 2.2323 -0.5663 2.6315
H -0.6307 2.5116 -0.7119
H 1.6083 1.6129 -3.3980
C 0.3499 0.0530 -0.7081
H -0.4896 -0.1575 2.5262
H 2.5670 1.1797 -1.9781